Enthalpies of isomers of C14H27N5O3 (calculated, isolated molecules, 298.15 K, ±1.3 kJ/mol):

isomer,relative enthalpy (kJ/mol)
C#C[C@H](N)[C@H](OC)C(=O)N[C@@H]1C[C@@H](NN)O[C@@H](N)[C@@H]1C(C)C,10
C#C[C@H](N)[C@@H](OC)C(=O)N[C@@H]1C[C@H](NN)O[C@H](N)[C@H]1C(C)C,0
C#C[C@H](N)[C@@H](OC)C(=O)N[C@H]1C[C@@H](NN)O[C@H](N)[C@@H]1C(C)C,19
C#C[C@H](N)[C@H](OC)C(=O)N[C@H]1C[C@H](NN)O[C@@H](N)[C@@H]1C(C)C,17